Reaction enthalpies from bond strengths, calculated (gas phase, 298.15 K, bond dissociation enthalpies in kJ/mol, machine-learned potential, ±2 kJ/mol)

CC(=O)Oc1ncsn1 + hydrogen peroxide (OO) → Oc1ncsn1 + peracetic acid (CC(=O)OO): ΔH -47.6 kJ/mol
  broken: C-O in CC(=O)Oc1ncsn1 426.7, O-O in hydrogen peroxide (OO) 209.5
  formed: C-O in Oc1ncsn1 492.2, O-O in peracetic acid (CC(=O)OO) 191.6

Cc1ccc(O)nn1 + hydrogen peroxide (OO) → Oc1ccc(O)nn1 + methanol (CO): ΔH -227.6 kJ/mol
  broken: C-C in Cc1ccc(O)nn1 428.2, O-O in hydrogen peroxide (OO) 209.5
  formed: C-O in Oc1ccc(O)nn1 481.2, C-O in methanol (CO) 384.1

C=CCSCC#N + water (O) → allyl alcohol (C=CCO) + N#CCS: ΔH 63.1 kJ/mol
  broken: C-S in C=CCSCC#N 266.2, O-H in water (O) 496.4
  formed: C-O in allyl alcohol (C=CCO) 331.2, S-H in N#CCS 368.3

NC(=O)C[SiH2]Br + water (O) → O=C(O)C[SiH2]Br + ammonia (N): ΔH 8.1 kJ/mol
  broken: C-N in NC(=O)C[SiH2]Br 416.9, O-H in water (O) 496.4
  formed: C-O in O=C(O)C[SiH2]Br 456.6, N-H in ammonia (N) 448.6